Calculated proton affinities (gas phase, 298.15 K, from a machine-learned potential, ±2 kJ/mol):

O=C(CCO)ON=Cc1ccc([N+](=O)[O-])cc1:

ion formed	atom	proton affinity (kJ/mol)
O=C(CCO)O[NH+]=Cc1ccc([N+](=O)[O-])cc1	N	866.9
O=[N+]([O-])c1ccc(C=NOC(=[OH+])CCO)cc1	O	863.5
O=C(CCO)[OH+]N=Cc1ccc([N+](=O)[O-])cc1	O	789.2

C=CC(SC=CB(O)O)C1CCC1:

ion formed	atom	proton affinity (kJ/mol)
C=CC([SH+]C=CB(O)O)C1CCC1	S	853.9
C=CC(SC=CB(O)[OH2+])C1CCC1	O	792.5

COCSCCO:

ion formed	atom	proton affinity (kJ/mol)
C[OH+]CSCCO	O	877.8
COC[SH+]CCO	S	842.9

NC(=O)C1CCC(CCCC2CC(S)C2)C1:

ion formed	atom	proton affinity (kJ/mol)
NC(=[OH+])C1CCC(CCCC2CC(S)C2)C1	O	923.6
NC(=O)C1CCC(CCCC2CC([SH2+])C2)C1	S	837.7